Relaxed molecules, calculated positions (nm). Atoms in no particular order

{"atoms": ["C", "H", "H", "H", "H", "H", "H", "H", "C", "C", "H", "H", "C", "H", "C", "C", "H", "H", "H", "C", "H", "H", "C", "C", "H"],
 "positions": [[0.175, 0.1348, -0.0476], [-0.2785, -0.3393, -0.124], [0.0434, -0.1921, 0.0079], [0.185, 0.1813, 0.2597], [-0.0887, 0.0805, 0.0442], [-0.0469, -0.0282, 0.1755], [-0.2023, -0.2119, 0.0756], [-0.0047, -0.0843, -0.1217], [-0.2734, -0.1172, -0.1099], [-0.0179, 0.0028, 0.0746], [0.0929, 0.183, -0.1009], [-0.2437, -0.0352, -0.1737], [-0.0299, -0.116, -0.0201], [-0.1482, -0.2611, -0.2241], [-0.1679, -0.1761, -0.0206], [-0.2157, -0.2531, -0.1401], [0.2472, 0.3393, 0.0187], [-0.3749, -0.1122, -0.0737], [0.3471, 0.202, 0.0695], [0.1215, 0.0612, 0.0776], [0.2358, 0.0791, -0.1186], [0.1935, -0.0154, 0.108], [0.2456, 0.2343, 0.0471], [0.1474, 0.1906, 0.1579], [0.0583, 0.2535, 0.1584]]}

Bonds of each atom but hydrogen, with their lengths:
C1: H11 0.1091, C20 0.1548, H21 0.1088, C23 0.1544
C9: H12 0.1081, C15 0.1502, C16 0.1507, H18 0.1079
C10: H5 0.1094, H6 0.1095, C13 0.1524, C20 0.1512
C13: H3 0.1093, H8 0.1094, C10 0.1524, C15 0.1505
C15: H7 0.1083, C9 0.1502, C13 0.1505, C16 0.1500
C16: H2 0.1079, C9 0.1507, H14 0.1081, C15 0.1500
C20: C1 0.1548, C10 0.1512, H22 0.1094, C24 0.1545
C23: C1 0.1544, H17 0.1088, H19 0.1088, C24 0.1544
C24: H4 0.1089, C20 0.1545, C23 0.1544, H25 0.1091

SMILES: C1CC(CCC2CC2)C1

Atoms in the order of the SMILES: C23, C1, C20, C10, C13, C15, C9, C16, C24


{"atoms": ["H", "O", "C", "O", "C", "H", "H", "H", "H", "H", "C", "H", "O", "N", "O", "H", "C", "H", "C", "C", "C"],
 "positions": [[-0.1835, -0.2247, 0.1616], [0.2197, -0.1777, 0.0147], [-0.193, 0.0083, 0.0055], [0.0837, -0.2963, -0.106], [0.0703, 0.2474, -0.0094], [-0.2988, 0.0082, 0.0277], [0.2163, 0.225, -0.1604], [-0.1178, -0.1477, -0.1305], [0.2547, 0.1407, -0.0112], [0.0297, -0.0914, 0.1332], [-0.1306, -0.2362, 0.0682], [-0.1741, 0.2204, 0.0295], [0.0046, 0.1282, -0.0248], [0.1079, -0.2155, -0.0176], [0.0174, 0.3468, 0.0314], [0.2694, 0.319, -0.0196], [-0.0045, -0.1567, 0.0548], [-0.1296, -0.3349, 0.0245], [-0.1256, -0.12, -0.0261], [0.2128, 0.2324, -0.0518], [-0.1293, 0.1252, 0.0063]]}

Bonds of each atom but hydrogen, with their lengths:
O2: N14 0.1224
C3: H6 0.1081, C19 0.1483, C21 0.1331
O4: N14 0.1222
C5: O13 0.1370, O15 0.1198, C20 0.1494
C11: H1 0.1080, C17 0.1497, H18 0.1079, C19 0.1497
O13: C5 0.1370, C21 0.1375
N14: O2 0.1224, O4 0.1222, C17 0.1461
O15: C5 0.1198
C17: H10 0.1076, C11 0.1497, N14 0.1461, C19 0.1502
C19: C3 0.1483, H8 0.1083, C11 0.1497, C17 0.1502
C20: C5 0.1494, H7 0.1089, H9 0.1087, H16 0.1084
C21: C3 0.1331, H12 0.1077, O13 0.1375

Double bonds: O2=N14, C3=C21, C5=O15

SMILES: CC(=O)O/C=C\[C@@H]1C[C@H]1[N+](=O)[O-]

Atoms in the order of the SMILES: C20, C5, O15, O13, C21, C3, C19, C11, C17, N14, O2, O4


{"atoms": ["C", "H", "C", "H", "H", "H", "H", "H", "H", "C", "F", "F", "C", "H", "C", "C", "H", "C", "H", "F", "H", "H", "C", "C", "H"],
 "positions": [[-0.0982, 0.1638, 0.0398], [-0.0784, 0.2303, -0.0445], [0.0816, -0.2425, 0.0174], [0.0066, 0.2985, 0.1711], [0.0514, 0.0497, -0.1689], [0.0214, -0.1887, -0.1819], [0.2225, 0.1754, 0.1731], [-0.1994, 0.1838, 0.0744], [0.1877, -0.1505, -0.145], [-0.2009, -0.0155, -0.0995], [-0.2039, -0.1455, -0.1321], [-0.1968, 0.0536, -0.2142], [0.0865, -0.1503, -0.1037], [0.1418, -0.2032, 0.0995], [0.1382, 0.1406, 0.1147], [0.002, 0.1912, 0.1511], [0.2605, 0.0256, -0.0095], [0.1591, 0.0565, 0.0135], [0.1199, -0.341, -0.0082], [-0.3192, 0.0114, -0.0421], [-0.0962, -0.0471, 0.0786], [-0.0203, -0.2558, 0.0536], [-0.0858, 0.0189, -0.0078], [0.0513, -0.0037, -0.0733], [-0.0315, 0.1445, 0.2442]]}

Bonds of each atom but hydrogen, with their lengths:
C1: H2 0.1092, H8 0.1088, C16 0.1522, C23 0.1530
C3: C13 0.1523, H14 0.1091, H19 0.1087, H22 0.1090
C10: F11 0.1341, F12 0.1340, F20 0.1342, C23 0.1511
F11: C10 0.1341
F12: C10 0.1340
C13: C3 0.1523, H6 0.1088, H9 0.1093, C24 0.1538
C15: H7 0.1083, C16 0.1498, C18 0.1332
C16: C1 0.1522, H4 0.1092, C15 0.1498, H25 0.1094
C18: C15 0.1332, H17 0.1085, C24 0.1509
F20: C10 0.1342
C23: C1 0.1530, C10 0.1511, H21 0.1092, C24 0.1536
C24: H5 0.1095, C13 0.1538, C18 0.1509, C23 0.1536

Double bond: C15=C18

SMILES: CC[C@@H]1C=CCC[C@H]1C(F)(F)F

Atoms in the order of the SMILES: C3, C13, C24, C18, C15, C16, C1, C23, C10, F20, F11, F12


{"atoms": ["C", "C", "H", "O", "C", "H", "H", "C", "H", "O", "C", "C", "H", "H", "N", "O", "H", "H", "C", "S", "H"],
 "positions": [[0.0608, 0.0061, -0.1034], [-0.0667, -0.0467, -0.1679], [0.0358, 0.1239, 0.3335], [-0.2124, 0.2102, 0.0147], [-0.1356, 0.1357, -0.0401], [-0.0066, -0.0049, 0.2193], [-0.2678, 0.0086, -0.1431], [0.1159, -0.0948, -0.0058], [-0.1121, 0.1387, 0.2366], [0.0197, -0.1727, 0.066], [-0.0099, 0.1023, 0.2371], [0.017, 0.1405, -0.0399], [0.1355, 0.0223, -0.1811], [0.0431, 0.2214, -0.1084], [-0.1717, 0.0294, -0.1208], [-0.0772, -0.1383, -0.2455], [0.1816, -0.3024, 0.0193], [0.1966, -0.0566, 0.0557], [0.1072, -0.239, -0.027], [0.0888, 0.1933, 0.1164], [0.0582, -0.2768, -0.1156]]}

Bonds of each atom but hydrogen, with their lengths:
C1: C2 0.1523, C8 0.1508, C12 0.1550, H13 0.1090
C2: C1 0.1523, N15 0.1380, O16 0.1205
O4: C5 0.1202
C5: O4 0.1202, C12 0.1527, N15 0.1383
C8: C1 0.1508, O10 0.1431, H18 0.1084, C19 0.1460
O10: C8 0.1431, C19 0.1439
C11: H3 0.1088, H6 0.1087, H9 0.1085, S20 0.1805
C12: C1 0.1550, C5 0.1527, H14 0.1092, S20 0.1799
N15: C2 0.1380, C5 0.1383, H7 0.1008
O16: C2 0.1205
C19: C8 0.1460, O10 0.1439, H17 0.1082, H21 0.1081
S20: C11 0.1805, C12 0.1799

Double bonds: C2=O16, O4=C5

SMILES: CS[C@@H]1C(=O)NC(=O)[C@@H]1[C@@H]1CO1

Atoms in the order of the SMILES: C11, S20, C12, C5, O4, N15, C2, O16, C1, C8, C19, O10


{"atoms": ["C", "C", "C", "H", "C", "H", "H", "C", "C", "H", "C", "H", "H", "C", "C", "O", "C", "C", "H", "H", "C", "H", "H", "O", "H", "C", "H", "H", "H", "H", "H"],
 "positions": [[0.1332, 0.2009, -0.354], [0.0492, 0.1554, 0.1337], [0.0242, -0.1458, -0.1072], [-0.1315, 0.0605, 0.0619], [0.1017, 0.064, 0.2169], [0.1317, 0.2397, -0.4548], [-0.0647, -0.3532, -0.1103], [-0.0313, -0.0295, -0.1496], [0.0189, 0.1112, -0.1522], [-0.1478, 0.2315, 0.1024], [-0.0811, 0.1567, 0.0596], [-0.2761, -0.2194, -0.2197], [0.1218, -0.1566, -0.063], [0.0211, 0.1669, -0.2911], [-0.0938, -0.1056, 0.2421], [-0.1568, -0.052, -0.1979], [0.0479, -0.0626, 0.2679], [-0.0731, -0.248, -0.1311], [-0.1173, -0.1937, 0.3014], [0.1098, 0.2432, 0.1134], [0.1291, -0.1397, 0.3421], [-0.1642, -0.0267, 0.2683], [0.1208, 0.1083, -0.1121], [-0.0626, 0.1989, -0.0751], [-0.1091, -0.1306, 0.1371], [-0.1803, -0.1853, -0.1856], [0.2003, 0.0868, 0.2556], [0.0949, -0.2334, 0.3838], [0.2312, -0.1103, 0.3622], [-0.0755, 0.1777, -0.3387], [0.2297, 0.1906, -0.306]]}

Bonds of each atom but hydrogen, with their lengths:
C1: H6 0.1080, C14 0.1330, H31 0.1083
C2: C5 0.1343, C11 0.1499, H20 0.1086
C3: C8 0.1357, H13 0.1077, C18 0.1431
C5: C2 0.1343, C17 0.1467, H27 0.1083
C8: C3 0.1357, C9 0.1494, O16 0.1363
C9: C8 0.1494, C14 0.1497, H23 0.1095, O24 0.1424
C11: C2 0.1499, H4 0.1086, H10 0.1090, O24 0.1424
C14: C1 0.1330, C9 0.1497, H30 0.1082
C15: C17 0.1503, H19 0.1088, H22 0.1089, H25 0.1090
O16: C8 0.1363, C26 0.1359
C17: C5 0.1467, C15 0.1503, C21 0.1343
C18: C3 0.1431, H7 0.1076, C26 0.1356
C21: C17 0.1343, H28 0.1081, H29 0.1081
O24: C9 0.1424, C11 0.1424
C26: H12 0.1073, O16 0.1359, C18 0.1356

Double bonds: C1=C14, C2=C5, C17=C21
Aromatic bonds: C3:C8, C3:C18, C8:O16, O16:C26, C18:C26

SMILES: C=C[C@@H](OC/C=C\C(=C)C)c1ccco1

Atoms in the order of the SMILES: C1, C14, C9, O24, C11, C2, C5, C17, C21, C15, C8, C3, C18, C26, O16


{"atoms": ["C", "H", "H", "N", "O", "H", "H", "C", "C", "C", "C", "H", "N", "N"],
 "positions": [[-0.1338, -0.0435, -0.1429], [0.2114, 0.0078, 0.2455], [0.0904, 0.0749, 0.3542], [-0.1579, -0.0002, -0.014], [-0.2212, -0.0674, -0.2218], [0.07, -0.0344, -0.0998], [-0.2551, 0.0105, 0.0091], [-0.0625, 0.0277, 0.0775], [0.1308, 0.0806, 0.2532], [0.0259, 0.0516, 0.156], [0.0439, -0.0979, -0.2911], [0.1723, 0.18, 0.2384], [0.0019, -0.0563, -0.1707], [0.084, -0.1334, -0.3937]]}

Bonds of each atom but hydrogen, with their lengths:
C1: N4 0.1381, O5 0.1201, N13 0.1391
N4: C1 0.1381, H7 0.1005, C8 0.1351
O5: C1 0.1201
C8: N4 0.1351, C10 0.1206
C9: H2 0.1089, H3 0.1089, C10 0.1459, H12 0.1087
C10: C8 0.1206, C9 0.1459
C11: N13 0.1341, N14 0.1157
N13: C1 0.1391, H6 0.1007, C11 0.1341
N14: C11 0.1157

Double bond: C1=O5
Triple bonds: C8#C10, C11#N14

SMILES: CC#CNC(=O)NC#N

Atoms in the order of the SMILES: C9, C10, C8, N4, C1, O5, N13, C11, N14


{"atoms": ["C", "H", "F", "H", "H", "C", "C", "H", "H", "H", "C", "C", "C", "Cl", "H", "C", "H", "F", "C", "N", "C", "C", "H", "C", "F"],
 "positions": [[0.142, 0.1155, -0.1139], [-0.2221, -0.2225, -0.0122], [-0.283, -0.3624, 0.1966], [0.0257, 0.1001, 0.2675], [0.271, 0.2853, -0.0792], [-0.292, -0.2385, 0.2466], [-0.0754, -0.0665, -0.0095], [0.1342, 0.1915, 0.0802], [-0.0599, -0.0706, -0.1163], [0.1065, 0.0431, -0.1859], [-0.1203, -0.0565, 0.2653], [0.0952, 0.1165, 0.0121], [-0.1674, -0.1519, 0.0487], [0.0974, 0.1558, -0.4366], [0.3295, 0.1483, -0.4583], [0.2411, 0.2137, -0.1556], [0.2707, 0.0291, -0.34], [-0.2794, -0.2479, 0.3792], [-0.1894, -0.1472, 0.1863], [0.2973, 0.2271, -0.2698], [-0.0039, 0.0252, 0.0688], [-0.0285, 0.0294, 0.2062], [-0.1375, -0.0531, 0.3717], [0.2643, 0.1326, -0.3735], [-0.4166, -0.1959, 0.2217]]}

Bonds of each atom but hydrogen, with their lengths:
C1: H10 0.1081, C12 0.1344, C16 0.1456
F3: C6 0.1339
C6: F3 0.1339, F18 0.1335, C19 0.1500, F25 0.1340
C7: H9 0.1080, C13 0.1384, C21 0.1402
C11: C19 0.1387, C22 0.1389, H23 0.1078
C12: C1 0.1344, H8 0.1086, C21 0.1462
C13: H2 0.1081, C7 0.1384, C19 0.1394
Cl14: C24 0.1799
C16: C1 0.1456, H5 0.1089, N20 0.1280
F18: C6 0.1335
C19: C6 0.1500, C11 0.1387, C13 0.1394
N20: C16 0.1280, C24 0.1441
C21: C7 0.1402, C12 0.1462, C22 0.1396
C22: H4 0.1081, C11 0.1389, C21 0.1396
C24: Cl14 0.1799, H15 0.1081, H17 0.1090, N20 0.1441
F25: C6 0.1340

Double bonds: C1=C12, C16=N20
Aromatic bonds: C7:C13, C7:C21, C11:C19, C11:C22, C13:C19, C21:C22

SMILES: FC(F)(F)c1ccc(/C=C/C=N\CCl)cc1

Atoms in the order of the SMILES: F3, C6, F18, F25, C19, C11, C22, C21, C12, C1, C16, N20, C24, Cl14, C7, C13


{"atoms": ["N", "H", "C", "C", "H", "O", "H", "C", "C", "H", "H", "F", "N"],
 "positions": [[-0.1297, 0.2179, -0.059], [0.0351, 0.0624, -0.1716], [0.0743, -0.0844, -0.0297], [0.0567, -0.1449, 0.1015], [0.1411, -0.1352, -0.0975], [-0.1131, 0.0867, 0.1238], [-0.1939, 0.2787, -0.0116], [-0.0809, 0.1106, 0.0087], [0.0138, 0.0279, -0.0712], [-0.1037, 0.2376, -0.1536], [-0.0087, -0.0991, 0.1742], [0.1962, -0.3059, 0.0428], [0.1125, -0.2523, 0.1433]]}

Bonds of each atom but hydrogen, with their lengths:
N1: H7 0.1003, C8 0.1359, H10 0.1001
C3: C4 0.1455, H5 0.1079, C9 0.1341
C4: C3 0.1455, H11 0.1080, N13 0.1280
O6: C8 0.1219
C8: N1 0.1359, O6 0.1219, C9 0.1490
C9: H2 0.1083, C3 0.1341, C8 0.1490
F12: N13 0.1413
N13: C4 0.1280, F12 0.1413

Double bonds: C3=C9, C4=N13, O6=C8

SMILES: NC(=O)/C=C\C=N/F

Atoms in the order of the SMILES: N1, C8, O6, C9, C3, C4, N13, F12